Calculated reaction enthalpies from bond strengths (gas phase, 298.15 K, bond dissociation enthalpies in kJ/mol, machine-learned potential, ±2 kJ/mol)

CCCC(=O)C=CCOC + hydrogen bromide, Br → COCC=CC(=O)CCCBr + hydrogen, [H][H]
Broken: C-H in CCCC(=O)C=CCOC 425, Br-H in hydrogen bromide, Br 365
Formed: C-Br in COCC=CC(=O)CCCBr 304, H-H in hydrogen, [H][H] 435
ΔH = 790 - 739 = 51 kJ/mol